# Deprotonation enthalpies, calculated (isolated molecules, 298.15 K, ±2 kJ/mol)

## COC(CC(C)=O)OC

| ion formed | atom | deprotonation enthalpy (kJ/mol) |
| --- | --- | --- |
| COC([CH-]C(C)=O)OC | C | 1502.9 |
| [CH2-]C(=O)CC(OC)OC | C | 1519.3 |

## COC(CC(N)=O)(OC)c1ccc([N+](=O)[O-])cc1

| ion formed | atom | deprotonation enthalpy (kJ/mol) |
| --- | --- | --- |
| COC(CC([NH-])=O)(OC)c1ccc([N+](=O)[O-])cc1 | N | 1463.6 |
| COC([CH-]C(N)=O)(OC)c1ccc([N+](=O)[O-])cc1 | C | 1487.2 |

## COC(CC1CC1)(OC)C(N)=O

| ion formed | atom | deprotonation enthalpy (kJ/mol) |
| --- | --- | --- |
| COC(CC1CC1)(OC)C([NH-])=O | N | 1497.1 |